**Proton affinities (calculated, isolated molecules, 298.15 K, from a machine-learned potential, ±0.5 kcal/mol)**

CC(NO)c1cc[nH]n1

ion formed: atom | proton affinity (kcal/mol)
CC([NH2+]O)c1cc[nH]n1: N | 224.4
CC(NO)c1cc[nH][nH+]1: N | 222.9

CC(=O)Oc1ccc(O)[nH]1

CC(=[OH+])Oc1ccc(O)[nH]1: O | 199.1
CC(=O)Oc1ccc([OH2+])[nH]1: O | 176.2